Bond lengths and angles (calculated, isolated molecules, atoms numbered as in the SMILES, hydrogens last)

CS[C@H]1CCCCc2c1c(OC(F)(F)F)nn2CCc1c[nH]nn1:

bond: length (Å)
- C1-S2: 1.801
- S2-C3: 1.828
- C3-C4: 1.530
- C4-C5: 1.529
- C5-C6: 1.529
- C6-C7: 1.529
- C7-C8: 1.496
- C8:C9: 1.387
- C9:C10: 1.400
- C10-O11: 1.376
- O11-C12: 1.351
- C12-F13: 1.326
- C12-F14: 1.335
- C12-F15: 1.321
- C10:N16: 1.316
- N16:N17: 1.354
- N17-C18: 1.449
- C18-C19: 1.533
- C19-C20: 1.489
- C20:C21: 1.373
- C21:N22: 1.349
- N22:N23: 1.339
- N23:N24: 1.304
- C9-C3: 1.491
- N24:C20: 1.364
- N17:C8: 1.359

angle: value (degrees)
- C1-S2-C3: 99.7
- S2-C3-C4: 114.2
- S2-C3-C9: 108.1
- C4-C3-C9: 112.2
- C3-C4-C5: 116.3
- C4-C5-C6: 116.5
- C5-C6-C7: 115.4
- C6-C7-C8: 111.6
- C7-C8-C9: 129.3
- C7-C8-N17: 124.3
- C9-C8-N17: 106.4
- C8-C9-C10: 103.3
- C8-C9-C3: 129.4
- C10-C9-C3: 127.3

CS[C@H]1CCCN(CCc2cnc3cc(C(F)F)ncc3c2)C1:

bond: length (Å)
- C1-S2: 1.801
- S2-C3: 1.812
- C3-C4: 1.522
- C4-C5: 1.525
- C5-C6: 1.519
- C6-N7: 1.458
- N7-C8: 1.453
- C8-C9: 1.531
- C9-C10: 1.500
- C10:C11: 1.424
- C11:N12: 1.311
- N12:C13: 1.364
- C13:C14: 1.411
- C14:C15: 1.369
- C15-C16: 1.501
- C16-F17: 1.357
- C16-F18: 1.360
- C15:N19: 1.359
- N19:C20: 1.311
- C20:C21: 1.416
- C21:C22: 1.413
- N7-C23: 1.457
- C23-C3: 1.522
- C22:C10: 1.369
- C21:C13: 1.410

angle: value (degrees)
- C1-S2-C3: 99.8
- S2-C3-C4: 113.5
- S2-C3-C23: 107.4
- C4-C3-C23: 109.9
- C3-C4-C5: 109.8
- C4-C5-C6: 110.5
- C5-C6-N7: 110.6
- C6-N7-C8: 111.4
- C6-N7-C23: 110.4
- C8-N7-C23: 111.6
- N7-C8-C9: 112.6
- C8-C9-C10: 111.6
- C9-C10-C11: 120.0
- C9-C10-C22: 122.6

CS[C@H]1CCCN1C#C[C@H]([C@H]1CCCCN1)[C@](O)(/C=N\O)CCO:

bond: length (Å)
- C1-S2: 1.799
- S2-C3: 1.809
- C3-C4: 1.541
- C4-C5: 1.531
- C5-C6: 1.519
- C6-N7: 1.464
- N7-C8: 1.344
- C8#C9: 1.210
- C9-C10: 1.464
- C10-C11: 1.545
- C11-C12: 1.523
- C12-C13: 1.526
- C13-C14: 1.523
- C14-C15: 1.519
- C15-N16: 1.459
- C10-C17: 1.552
- C17-O18: 1.421
- C17-C19: 1.518
- C19=N20: 1.276
- N20-O21: 1.417
- C17-C22: 1.542
- C22-C23: 1.525
- C23-O24: 1.417
- N7-C3: 1.469
- N16-C11: 1.463

angle: value (degrees)
- C1-S2-C3: 99.9
- S2-C3-C4: 116.3
- S2-C3-N7: 112.1
- C4-C3-N7: 103.8
- C3-C4-C5: 105.3
- C4-C5-C6: 102.8
- C5-C6-N7: 101.6
- C6-N7-C8: 119.5
- C6-N7-C3: 110.5
- C8-N7-C3: 116.8
- N7-C8-C9: 176.5
- C8-C9-C10: 175.1
- C9-C10-C11: 109.5
- C9-C10-C17: 112.2

CS[C@H]1CCCN[C@H]2CCS[C@H]21:

bond: length (Å)
- C1-S2: 1.804
- S2-C3: 1.825
- C3-C4: 1.534
- C4-C5: 1.523
- C5-C6: 1.525
- C6-N7: 1.457
- N7-C8: 1.447
- C8-C9: 1.524
- C9-C10: 1.515
- C10-S11: 1.819
- S11-C12: 1.827
- C12-C3: 1.534
- C12-C8: 1.560

angle: value (degrees)
- C1-S2-C3: 101.0
- S2-C3-C4: 110.5
- S2-C3-C12: 115.4
- C4-C3-C12: 111.9
- C3-C4-C5: 116.4
- C4-C5-C6: 115.3
- C5-C6-N7: 114.6
- C6-N7-C8: 116.6
- N7-C8-C9: 110.2
- N7-C8-C12: 117.6
- C9-C8-C12: 108.2
- C8-C9-C10: 107.0
- C9-C10-S11: 105.4
- C10-S11-C12: 95.1

CS[C@H]1CCCN[C@@H]2CCS[C@@H]21:

bond: length (Å)
- C1-S2: 1.799
- S2-C3: 1.818
- C3-C4: 1.531
- C4-C5: 1.527
- C5-C6: 1.519
- C6-N7: 1.460
- N7-C8: 1.459
- C8-C9: 1.523
- C9-C10: 1.521
- C10-S11: 1.816
- S11-C12: 1.837
- C12-C3: 1.527
- C12-C8: 1.539

angle: value (degrees)
- C1-S2-C3: 99.4
- S2-C3-C4: 112.0
- S2-C3-C12: 105.9
- C4-C3-C12: 114.0
- C3-C4-C5: 112.8
- C4-C5-C6: 114.7
- C5-C6-N7: 112.8
- C6-N7-C8: 113.4
- N7-C8-C9: 110.5
- N7-C8-C12: 112.4
- C9-C8-C12: 105.7
- C8-C9-C10: 106.6
- C9-C10-S11: 104.6
- C10-S11-C12: 94.0

CS[C@H]1CCCNN(/C=N\O)C1:

bond: length (Å)
- C1-S2: 1.802
- S2-C3: 1.814
- C3-C4: 1.529
- C4-C5: 1.531
- C5-C6: 1.525
- C6-N7: 1.465
- N7-N8: 1.412
- N8-C9: 1.372
- C9=N10: 1.284
- N10-O11: 1.420
- N8-C12: 1.453
- C12-C3: 1.528

angle: value (degrees)
- C1-S2-C3: 100.6
- S2-C3-C4: 108.1
- S2-C3-C12: 110.6
- C4-C3-C12: 113.8
- C3-C4-C5: 112.2
- C4-C5-C6: 115.2
- C5-C6-N7: 112.2
- C6-N7-N8: 113.9
- N7-N8-C9: 122.3
- N7-N8-C12: 112.3
- C9-N8-C12: 118.8
- N8-C9-N10: 130.4
- C9-N10-O11: 111.8
- N8-C12-C3: 114.6